Calculated bond strengths (isolated molecules, 298.15 K, ±1.9 kJ/mol)

CC(CCl)OS(=O)(=O)O

| bond | radicals formed | bond dissociation enthalpy (kJ/mol) |
| --- | --- | --- |
| C-Cl | [CH2]C(C)OS(=O)(=O)O + chlorine atom ([Cl]) | 356.0 |
| O-S | CC([O])CCl + O=[S](=O)O | 359.2 |
| C-C | C[CH]OS(=O)(=O)O + [CH2]Cl | 373.0 |
| C-O | C[CH]CCl + [O]S(=O)(=O)O | 376.2 |
| C-C | methyl radical ([CH3]) + O=S(=O)(O)O[CH]CCl | 381.7 |
| O-S | CC(CCl)O[S](=O)=O + hydroxyl radical ([OH]) | 392.6 |
| C-H | C[C](CCl)OS(=O)(=O)O + hydrogen atom ([H]) | 406.5 |
| C-H | CC([CH]Cl)OS(=O)(=O)O + hydrogen atom ([H]) | 411.8 |
| C-H | [CH2]C(CCl)OS(=O)(=O)O + hydrogen atom ([H]) | 434.7 |
| O-H | CC(CCl)OS([O])(=O)=O + hydrogen atom ([H]) | 460.0 |

CC(CCl)S(C)(=O)=O

| bond | radicals formed | bond dissociation enthalpy (kJ/mol) |
| --- | --- | --- |
| C-S | C[CH]CCl + C[S](=O)=O | 285.7 |
| C-S | CC(CCl)[S](=O)=O + methyl radical ([CH3]) | 298.9 |
| C-Cl | [CH2]C(C)S(C)(=O)=O + chlorine atom ([Cl]) | 344.7 |
| C-C | C[CH]S(C)(=O)=O + [CH2]Cl | 365.3 |
| C-C | methyl radical ([CH3]) + CS(=O)(=O)[CH]CCl | 377.5 |
| C-H | C[C](CCl)S(C)(=O)=O + hydrogen atom ([H]) | 400.2 |
| C-H | CC([CH]Cl)S(C)(=O)=O + hydrogen atom ([H]) | 401.1 |
| C-H | [CH2]C(CCl)S(C)(=O)=O + hydrogen atom ([H]) | 422.2 |
| C-H | [CH2]S(=O)(=O)C(C)CCl + hydrogen atom ([H]) | 436.7 |

CC(CF)C(F)(F)F

| bond | radicals formed | bond dissociation enthalpy (kJ/mol) |
| --- | --- | --- |
| C-C | C[CH]C(F)(F)F + [CH2]F | 380.9 |
| C-C | methyl radical ([CH3]) + FC[CH]C(F)(F)F | 390.1 |
| C-C | C[CH]CF + F[C](F)F | 413.8 |
| C-H | CC([CH]F)C(F)(F)F + hydrogen atom ([H]) | 420.1 |
| C-H | C[C](CF)C(F)(F)F + hydrogen atom ([H]) | 420.3 |
| C-H | [CH2]C(CF)C(F)(F)F + hydrogen atom ([H]) | 431.1 |
| C-F | [CH2]C(C)C(F)(F)F + fluorine atom ([F]) | 469.0 |
| C-F | CC(CF)[C](F)F + fluorine atom ([F]) | 533.4 |

CC(CF)C(N)=O

| bond | radicals formed | bond dissociation enthalpy (kJ/mol) |
| --- | --- | --- |
| C-C | C[CH]C(N)=O + [CH2]F | 357.1 |
| C-C | methyl radical ([CH3]) + NC(=O)[CH]CF | 359.2 |
| C-C | C[CH]CF + N[C]=O | 362.0 |
| C-H | C[C](CF)C(N)=O + hydrogen atom ([H]) | 391.9 |
| C-H | CC([CH]F)C(N)=O + hydrogen atom ([H]) | 417.5 |
| C-N | CC([C]=O)CF + amino radical ([NH2]) | 418.4 |
| C-H | [CH2]C(CF)C(N)=O + hydrogen atom ([H]) | 426.7 |
| N-H | CC(CF)C([NH])=O + hydrogen atom ([H]) | 472.4 |
| C-F | [CH2]C(C)C(N)=O + fluorine atom ([F]) | 477.0 |

CC(CF)C1CC1

| bond | radicals formed | bond dissociation enthalpy (kJ/mol) |
| --- | --- | --- |
| C-C | methyl radical ([CH3]) + FC[CH]C1CC1 | 365.4 |
| C-C | C[CH]C1CC1 + [CH2]F | 373.8 |
| C-H | C[C](CF)C1CC1 + hydrogen atom ([H]) | 401.1 |
| C-C | C[CH]CF + [CH]1CC1 | 410.9 |
| C-H | CC([CH]F)C1CC1 + hydrogen atom ([H]) | 419.5 |
| C-H | [CH2]C(CF)C1CC1 + hydrogen atom ([H]) | 426.9 |
| C-H | CC(CF)[C]1CC1 + hydrogen atom ([H]) | 445.8 |
| C-H | CC(CF)C1[CH]C1 + hydrogen atom ([H]) | 455.8 |
| C-F | [CH2]C(C)C1CC1 + fluorine atom ([F]) | 474.6 |

CC(CF)Cc1ccccc1

| bond | radicals formed | bond dissociation enthalpy (kJ/mol) |
| --- | --- | --- |
| C-C | C[CH]CF + benzyl radical ([CH2]c1ccccc1) | 323.8 |
| C-H | CC([CH]c1ccccc1)CF + hydrogen atom ([H]) | 373.5 |
| C-C | methyl radical ([CH3]) + FC[CH]Cc1ccccc1 | 377.0 |
| C-C | C[CH]Cc1ccccc1 + [CH2]F | 383.6 |
| C-H | C[C](CF)Cc1ccccc1 + hydrogen atom ([H]) | 409.5 |
| C-H | CC([CH]F)Cc1ccccc1 + hydrogen atom ([H]) | 418.9 |
| C-H | [CH2]C(CF)Cc1ccccc1 + hydrogen atom ([H]) | 427.7 |
| C-C | [CH2]C(C)CF + phenyl radical ([c]1ccccc1) | 433.3 |
| C-H | CC(CF)Cc1[c]cccc1 + hydrogen atom ([H]) | 470.1 |
| C-H | CC(CF)Cc1c[c]ccc1 + hydrogen atom ([H]) | 470.6 |
| C-H | CC(CF)Cc1cc[c]cc1 + hydrogen atom ([H]) | 472.3 |
| C-F | [CH2]C(C)Cc1ccccc1 + fluorine atom ([F]) | 475.7 |